Conformers (calculated, isolated molecules, atoms numbered as in the SMILES, hydrogens last, ±0.004 eV):

**C[C@@H]1NC[C@H]2CCC[C@H]2N1**

conformer: shape, energy above the lowest (eV)
1: C1 on C2 equatorial; C6 on C5 equatorial; C8 on C9 axial, 0.000
2: C1 on C2 equatorial; C6 on C5 equatorial; C8 on C9 axial, 0.105
3: differs in other angles, 0.149
4: differs in other angles, 0.161

**C[C@@H]1NC[C@@H]2O[C@@H](F)OC[C@@H]12**

1: C4 on C5 equatorial; F8 on C7 axial; C2 on C11 equatorial, 0.000
2: differs in other angles, 0.297

**C[C@@H]1NC[C@@H]2O[C@@H](F)OC[C@H]12**

1: differs in other angles, 0.000
2: differs in other angles, 0.114
3: C4 on C5 axial; F8 on C7 equatorial; C2 on C11 equatorial, 0.189

**C[C@@H]1NCC[C@@](/C=N\c2cscc2C(F)F)(Cc2ccncn2)N1**

1: C5-C6-C7-N8 -107°; C7-N8-C9-C10 97°; C12-C13-C14-F15 124°; C5-C6-C17-C18 174°; C6-C17-C18-C19 83°; C1 on C2 equatorial; C7 on C6 equatorial; C17 on C6 axial, 0.000
2: C5-C6-C7-N8 93°; C7-N8-C9-C10 -62°; C12-C13-C14-F15 131°; C5-C6-C17-C18 -171°; C6-C17-C18-C19 145°; C1 on C2 equatorial; C7 on C6 equatorial; C17 on C6 axial; hydrogen bond N24-H···N23 2.20 Å, 0.045
3: C5-C6-C7-N8 -123°; C7-N8-C9-C10 92°; C12-C13-C14-F15 -104°; C5-C6-C17-C18 -52°; C6-C17-C18-C19 102°; C1 on C2 equatorial; C7 on C6 equatorial; C17 on C6 axial, 0.129
4: C5-C6-C7-N8 66°; C7-N8-C9-C10 78°; C12-C13-C14-F15 -91°; C5-C6-C17-C18 -176°; C6-C17-C18-C19 179°, 0.174
5: C5-C6-C7-N8 10°; C7-N8-C9-C10 -94°; C12-C13-C14-F15 114°; C5-C6-C17-C18 150°; C6-C17-C18-C19 -140°; C1 on C2 equatorial; C7 on C6 equatorial; C17 on C6 axial; hydrogen bond N24-H···N23 2.30 Å, 0.179

**C[C@@H]1NCC[C@](/C=N/c2cscc2C(F)F)(Cc2ccncn2)N1**

1: C5-C6-C7-N8 146°; C7-N8-C9-C10 -45°; C12-C13-C14-F15 -9°; C5-C6-C17-C18 57°; C6-C17-C18-C19 -104°; C1 on C2 equatorial; C7 on C6 axial; C17 on C6 equatorial, 0.000
2: C5-C6-C7-N8 -58°; C7-N8-C9-C10 45°; C12-C13-C14-F15 -109°; C5-C6-C17-C18 175°; C6-C17-C18-C19 -177°; C1 on C2 equatorial; C7 on C6 axial; C17 on C6 equatorial; hydrogen bond N24-H···N23 2.30 Å, 0.017
3: C5-C6-C7-N8 -23°; C7-N8-C9-C10 44°; C12-C13-C14-F15 10°; C5-C6-C17-C18 -52°; C6-C17-C18-C19 116°; C1 on C2 equatorial; C7 on C6 axial; C17 on C6 equatorial; hydrogen bond N24-H···N23 2.19 Å, 0.026
4: C5-C6-C7-N8 137°; C7-N8-C9-C10 38°; C12-C13-C14-F15 -13°; C5-C6-C17-C18 176°; C6-C17-C18-C19 86°; C1 on C2 equatorial; C7 on C6 axial; C17 on C6 equatorial, 0.079
5: C5-C6-C7-N8 -18°; C7-N8-C9-C10 45°; C12-C13-C14-F15 -109°; C5-C6-C17-C18 -77°; C6-C17-C18-C19 89°; C1 on C2 equatorial; C7 on C6 axial; C17 on C6 equatorial, 0.112

**C[C@@H]1NCC[C@](CN)(NS(=O)(=O)c2cccs2)O1**

1: C5-C6-C7-N8 172°; C6-C7-N8-H30 67°; C5-C6-N9-S10 66°; C6-N9-S10-O11 -19°; N9-S10-C13-C14 -110°; C1 on C2 equatorial; C7 on C6 axial; N9 on C6 equatorial, 0.000
2: C5-C6-C7-N8 176°; C6-C7-N8-H30 60°; C5-C6-N9-S10 -137°; C6-N9-S10-O11 -53°; N9-S10-C13-C14 69°; C1 on C2 equatorial; C7 on C6 axial; N9 on C6 equatorial, 0.109
3: C5-C6-C7-N8 -60°; C6-C7-N8-H30 -46°; C5-C6-N9-S10 -47°; C6-N9-S10-O11 -168°; N9-S10-C13-C14 -80°; C1 on C2 equatorial; C7 on C6 axial; N9 on C6 equatorial, 0.127
4: C5-C6-C7-N8 150°; C6-C7-N8-H30 81°; C5-C6-N9-S10 -178°; C6-N9-S10-O11 -54°; N9-S10-C13-C14 79°; C1 on C2 equatorial; C7 on C6 axial; N9 on C6 equatorial; hydrogen bond N8-H···O11 2.10 Å, 0.171
5: C5-C6-C7-N8 52°; C6-C7-N8-H30 87°; C5-C6-N9-S10 175°; C6-N9-S10-O11 -61°; N9-S10-C13-C14 79°; C1 on C2 equatorial; C7 on C6 axial; N9 on C6 equatorial, 0.272